**Conformers, computed (gas phase, atoms numbered as in the SMILES, hydrogens last, from a machine-learned potential, ±0.4 kJ/mol)**

C=CN(OC(=O)OC)[C@@]1(N(C)C(=O)c2ccc[nH]2)CC[C@H]1SC:

| conformer | shape | relative energy (kJ/mol) |
| --- | --- | --- |
| 1 | C1-C2-N3-O4 14°; C2-N3-O4-C5 -103°; N3-O4-C5-O6 0°; O4-C5-O7-C8 177°; C2-N3-C9-N10 -53° | 0.00 |
| 2 | C1-C2-N3-O4 -10°; C2-N3-O4-C5 114°; N3-O4-C5-O6 174°; O4-C5-O7-C8 -179°; C2-N3-C9-N10 51° | 2.79 |
| 3 | C1-C2-N3-O4 -143°; C2-N3-O4-C5 -99°; N3-O4-C5-O6 11°; O4-C5-O7-C8 179°; C2-N3-C9-N10 -58° | 2.85 |
| 4 | C1-C2-N3-O4 134°; C2-N3-O4-C5 95°; N3-O4-C5-O6 -8°; O4-C5-O7-C8 -179°; C2-N3-C9-N10 -75° | 6.37 |
| 5 | C1-C2-N3-O4 -148°; C2-N3-O4-C5 100°; N3-O4-C5-O6 -10°; O4-C5-O7-C8 179°; C2-N3-C9-N10 -34° | 10.62 |

C=CN(O/C=C\F)[C@@H]1CC[C@H]1S:

| conformer | shape | relative energy (kJ/mol) |
| --- | --- | --- |
| 1 | C1-C2-N3-O4 16°; C2-N3-O4-C5 -114°; N3-O4-C5-C6 -172°; C2-N3-C8-C9 173°; C10-C11-S12-H24 54° | 0.00 |
| 2 | C1-C2-N3-O4 -15°; C2-N3-O4-C5 113°; N3-O4-C5-C6 170°; C2-N3-C8-C9 180°; C10-C11-S12-H24 -80° | 0.36 |
| 3 | C1-C2-N3-O4 -142°; C2-N3-O4-C5 -125°; N3-O4-C5-C6 -169°; C2-N3-C8-C9 -67°; C10-C11-S12-H24 53° | 1.25 |
| 4 | C1-C2-N3-O4 144°; C2-N3-O4-C5 118°; N3-O4-C5-C6 174°; C2-N3-C8-C9 179°; C10-C11-S12-H24 -176° | 3.00 |
| 5 | C1-C2-N3-O4 15°; C2-N3-O4-C5 -115°; N3-O4-C5-C6 -164°; C2-N3-C8-C9 175°; C10-C11-S12-H24 -162° | 4.77 |

C=CN(c1ccccc1)C(F)F:

| conformer | shape | relative energy (kJ/mol) |
| --- | --- | --- |
| 1 | C1-C2-N3-C4 -3°; C2-N3-C4-C5 69°; C2-N3-C10-F11 63° | 0.00 |
| 2 | C1-C2-N3-C4 -9°; C2-N3-C4-C5 103°; C2-N3-C10-F11 -153° | 2.80 |
| 3 | C1-C2-N3-C4 -159°; C2-N3-C4-C5 -143°; C2-N3-C10-F11 -59° | 7.17 |
| 4 | C1-C2-N3-C4 159°; C2-N3-C4-C5 56°; C2-N3-C10-F11 -158° | 7.61 |

C=CN(c1cnc(NC)c(OC)n1)C(F)(F)c1nnc(N(C)C)[nH]1:

| conformer | shape | relative energy (kJ/mol) |
| --- | --- | --- |
| 1 | C1-C2-N3-C4 -9°; C2-N3-C4-C5 102°; N6-C7-N8-C9 0°; C7-C10-O11-C12 -180°; C2-N3-C14-F15 -63°; hydrogen bond N24-H···N13 2.01 Å | 0.00 |
| 2 | C1-C2-N3-C4 12°; C2-N3-C4-C5 -111°; N6-C7-N8-C9 10°; C7-C10-O11-C12 177°; C2-N3-C14-F15 55° | 4.78 |
| 3 | C1-C2-N3-C4 -8°; C2-N3-C4-C5 76°; N6-C7-N8-C9 9°; C7-C10-O11-C12 175°; C2-N3-C14-F15 -56° | 7.74 |
| 4 | C1-C2-N3-C4 171°; C2-N3-C4-C5 87°; N6-C7-N8-C9 7°; C7-C10-O11-C12 178°; C2-N3-C14-F15 177°; hydrogen bond N24-H···N13 2.22 Å | 9.13 |
| 5 | C1-C2-N3-C4 -18°; C2-N3-C4-C5 106°; N6-C7-N8-C9 6°; C7-C10-O11-C12 -179°; C2-N3-C14-F15 -51° | 10.82 |